**Calculated enthalpies of isomers (gas phase, 298.15 K)**

**C9H16O3 (±0.02 eV)**

isomer: ΔH relative to the lowest isomer listed (eV)
- CC(=O)[C@H](O)CC(=O)CC(C)C: 0.000
- CC(C)(C)CC(=O)C[C@H](O)C=O: 0.259
- CC(C)(C)[C@H](O)CC(=O)CC=O: 0.331
- C=C(C)C[C@H](O)[C@@H](O)CC(C)=O: 0.562
- C=C(C)[C@H](O)[C@@H](O)CCC(C)=O: 0.649
- C=CCC[C@H](O)[C@@H](O)CC(C)=O: 0.690
- CC(C)(C)C(=O)/C=C\[C@H](O)CO: 0.747
- C=CCCC(=O)C[C@H](O)CCO: 0.943
- CC(=O)CC[C@H](O)[C@@H](O)C1CC1: 0.993
- O=C(CCO)C[C@H](O)C1CCC1: 1.074
- CC(C)(C)CC(=O)[C@H](O)[C@H]1CO1: 1.282
- COCCC(=O)C[C@H](O)C1CC1: 1.658

**C10H7BrF3NO (±0.03 eV)**

- O=C(CBr)/N=C/c1ccc(C(F)(F)F)cc1: 0.000
- N#C[C@](O)(CBr)c1ccc(C(F)(F)F)cc1: 0.073

**C10H10ClNO2S2 (±0.011 eV)**

- C#CS[C@H]1[C@](O)(C#N)O[C@@]2(S)CCC[C@@]12Cl: 0.000
- C#CS[C@H]1[C@](O)(C#N)O[C@]2(S)CCC[C@]12Cl: 0.044
- C#CS[C@H]1[C@](O)(C#N)O[C@@]2(S)CCC[C@]12Cl: 0.519
- C#CS[C@H]1[C@](O)(C#N)O[C@]2(S)CCC[C@@]12Cl: 0.593

**C9H14O3 (±0.01 eV)**

- C=C[C@H](C[C@@H](C=C)C(=O)O)OC: 0.000
- C=C[C@@H](C[C@@H](C=C)C(=O)O)OC: 0.020

**C4H4F3N5O3 (±0.011 eV)**

- NCO/N=C(\OC(F)(F)F)c1nnon1: 0.000
- NCO/N=C(/OC(F)(F)F)c1nnon1: 0.058

**C10H13NO2 (±0.01 eV)**

- C=C(CO/C=C\CC#N)CC(C)=O: 0.000
- C=C(CO/C=C/CC#N)CC(C)=O: 0.106

**C12H20ClN2OP (±0.03 eV)**

- CCO[C@H](Cl)C(C)(C)c1nccnc1P(C)C: 0.000
- CP(C)c1c[nH]c(C[C@]2(Cl)CC[C@@H](NO)C2)c1: 0.798

**C10H16O (±0.02 eV)**

- C=C(C)/C=C/OCC1CCC1: 0.000
- CC#C/C=C/OCC(C)(C)C: 0.086
- C(=C\C1CC1)/OCC1CCC1: 0.583